Bond strengths of C=CC(=O)CS(C)=O (computed, isolated molecules, 298.15 K, machine-learned potential, ±0.02 eV):

| bond | radicals formed | bond dissociation enthalpy (eV) |
| --- | --- | --- |
| C-H | [CH]=CC(=O)CS(C)=O + [H] | 4.808 |
| C-H | C=[C]C(=O)CS(C)=O + [H] | 4.677 |
| C-H | [CH2]S(=O)CC(=O)C=C + [H] | 4.436 |
| C-C | [CH]=C + CS(=O)C[C]=O | 4.210 |
| C-H | C=CC(=O)[CH]S(C)=O + [H] | 4.066 |
| C-C | C=C[C]=O + [CH2]S(C)=O | 3.606 |
| C-S | C=CC(=O)C[S]=O + [CH3] | 2.402 |
| C-S | [CH2]C(=O)C=C + C[S]=O | 2.094 |